Calculated conformers (isolated molecules, atoms numbered as in the SMILES, hydrogens last, machine-learned potential, ±0.1 kcal/mol)

C#CO[C@H](C)Oc1nnn(/C=C\c2nnon2)n1

conformer	shape	energy above the lowest (kcal/mol)
1	C2-O3-C4-C5 -106°; O3-C4-O6-C7 -72°; C4-O6-C7-N8 -178°; N9-N10-C11-C12 171°; C11-C12-C13-N14 -44°	0.00
2	C2-O3-C4-C5 -105°; O3-C4-O6-C7 -71°; C4-O6-C7-N8 180°; N9-N10-C11-C12 172°; C11-C12-C13-N14 140°	0.64
3	C2-O3-C4-C5 -95°; O3-C4-O6-C7 -73°; C4-O6-C7-N8 -172°; N9-N10-C11-C12 -153°; C11-C12-C13-N14 36°	1.11
4	C2-O3-C4-C5 54°; O3-C4-O6-C7 -72°; C4-O6-C7-N8 -13°; N9-N10-C11-C12 -166°; C11-C12-C13-N14 46°	1.37
5	C2-O3-C4-C5 -172°; O3-C4-O6-C7 -152°; C4-O6-C7-N8 -11°; N9-N10-C11-C12 165°; C11-C12-C13-N14 -46°	2.29

C#CO[C@H](CN)Cc1snc(OC[C@@H](O)c2nnncc2F)c1C

conformer	shape	energy above the lowest (kcal/mol)
1	C2-O3-C4-C5 60°; O3-C4-C5-N6 60°; C4-C5-N6-H29 -78°; O3-C4-C7-C8 -177°; C4-C7-C8-S9 76°; hydrogen bond O15-H···N17 2.12 Å	0.00
2	C2-O3-C4-C5 -71°; O3-C4-C5-N6 159°; C4-C5-N6-H29 85°; O3-C4-C7-C8 178°; C4-C7-C8-S9 -106°; hydrogen bond O15-H···N17 2.11 Å	2.77
3	C2-O3-C4-C5 -168°; O3-C4-C5-N6 -62°; C4-C5-N6-H29 67°; O3-C4-C7-C8 -171°; C4-C7-C8-S9 80°; hydrogen bond O15-H···N10 1.89 Å	3.50
4	C2-O3-C4-C5 -138°; O3-C4-C5-N6 -58°; C4-C5-N6-H29 54°; O3-C4-C7-C8 -62°; C4-C7-C8-S9 -88°; hydrogen bond O15-H···N17 2.07 Å	4.20
5	C2-O3-C4-C5 -134°; O3-C4-C5-N6 68°; C4-C5-N6-H29 77°; O3-C4-C7-C8 -62°; C4-C7-C8-S9 -90°; hydrogen bond O15-H···N17 2.11 Å	4.93

C#CO[C@H](Cc1nn[nH]n1)C(F)(F)/C=C(/C)C(C)=O

conformer	shape	energy above the lowest (kcal/mol)
1	C2-O3-C4-C5 -70°; O3-C4-C5-C6 -65°; C4-C5-C6-N7 -97°; O3-C4-C11-F12 49°; C4-C11-C14-C15 85°	0.00
2	C2-O3-C4-C5 -144°; O3-C4-C5-C6 69°; C4-C5-C6-N7 55°; O3-C4-C11-F12 -50°; C4-C11-C14-C15 -106°	0.17
3	C2-O3-C4-C5 50°; O3-C4-C5-C6 62°; C4-C5-C6-N7 -141°; O3-C4-C11-F12 -168°; C4-C11-C14-C15 -88°	0.44
4	C2-O3-C4-C5 -74°; O3-C4-C5-C6 158°; C4-C5-C6-N7 -17°; O3-C4-C11-F12 55°; C4-C11-C14-C15 -108°	0.47
5	C2-O3-C4-C5 -68°; O3-C4-C5-C6 -59°; C4-C5-C6-N7 -111°; O3-C4-C11-F12 179°; C4-C11-C14-C15 -86°	1.16

C#CO[C@](F)(CC)N1C[C@H](OCC(F)F)C[C@H]1F

conformer	shape	energy above the lowest (kcal/mol)
1	C2-O3-C4-F5 61°; O3-C4-C6-C7 -61°; O3-C4-N8-C9 177°; C9-C10-O11-C12 174°; C10-O11-C12-C13 177°	0.00
2	C2-O3-C4-F5 61°; O3-C4-C6-C7 -60°; O3-C4-N8-C9 177°; C9-C10-O11-C12 96°; C10-O11-C12-C13 -88°	0.41
3	C2-O3-C4-F5 -64°; O3-C4-C6-C7 57°; O3-C4-N8-C9 52°; C9-C10-O11-C12 172°; C10-O11-C12-C13 176°	0.44
4	C2-O3-C4-F5 177°; O3-C4-C6-C7 52°; O3-C4-N8-C9 173°; C9-C10-O11-C12 73°; C10-O11-C12-C13 -175°	0.72
5	C2-O3-C4-F5 178°; O3-C4-C6-C7 50°; O3-C4-N8-C9 171°; C9-C10-O11-C12 77°; C10-O11-C12-C13 -171°	0.79